Geometry, calculated (isolated molecules, Å, at the energy minimum)

CC(=O)N[C@@]12CC[C@]1(NC(C)=O)[C@@H](O)CCCN2, C12H21N3O3:

Rotational constants (GHz): 0.543, 0.402, 0.330

39
CC(=O)N[C@@]12CC[C@]1(NC(C)=O)[C@@H](O)CCCN2
C -2.26 -2.97 1.05
C -1.38 0.77 -1.81
H 2.33 -1.26 1.07
H 2.13 -1.08 -1.98
C -0.45 -0.43 -1.98
H -3.00 -3.16 0.27
C 2.32 -0.68 0.16
O -1.16 -1.60 -2.39
N 0.47 0.56 1.38
H -1.58 -1.40 -3.23
H -1.38 2.91 -1.98
H -1.92 0.71 -0.87
N -0.37 -1.85 0.06
C -0.64 2.10 -1.95
H -0.11 2.12 -2.90
H -0.51 0.36 1.50
C 1.08 0.24 0.11
C 0.35 -0.86 -0.74
C 1.16 1.26 2.31
N 1.40 1.40 -0.71
H 1.82 -2.54 -1.02
H -2.79 -2.84 1.99
O -2.02 -0.60 1.03
H 0.83 3.35 -1.04
H 2.20 1.83 -0.27
H 0.28 -0.17 -2.75
H 3.28 -0.18 0.03
H -2.13 0.71 -2.61
H 0.91 1.02 4.40
H 0.50 2.62 3.80
H -0.21 2.53 0.11
O 2.32 1.62 2.13
C 1.75 -1.45 -1.04
H -1.59 -3.82 1.11
C 0.42 1.56 3.59
C 0.34 2.40 -0.83
H -0.20 -2.79 -0.24
H -0.63 1.27 3.54
C -1.55 -1.69 0.71

OB(O)[C@@]1(COc2ncsn2)SCC[C@H]2SCNC[C@@H]21, C10H16BN3O3S3:

Rotational constants (GHz): 0.415, 0.157, 0.148

36
OB(O)[C@@]1(COc2ncsn2)SCC[C@H]2SCNC[C@@H]21
C -1.10 -0.51 0.20
C 1.80 -0.68 -0.59
H 1.52 -1.49 0.10
S -4.21 -3.14 1.55
C -5.26 -2.05 0.78
H -1.79 2.86 1.79
O -1.05 3.20 -0.47
H 1.01 1.74 1.77
H 1.12 0.01 1.99
O -2.49 -0.31 -0.07
H 2.25 -1.55 -2.51
S 3.61 -0.54 -0.52
C 3.70 -0.15 1.27
B -0.99 2.04 0.23
H 0.59 -1.80 -2.00
O -1.42 2.02 1.52
H -0.80 3.05 -1.39
C 1.50 0.85 1.40
C 1.40 -1.07 -2.02
H -0.78 -1.45 -0.24
H 0.75 -0.14 -3.86
N -4.64 -1.05 0.21
C -0.37 0.69 -0.38
H -0.96 -0.57 1.28
C -3.30 -1.23 0.43
N -2.88 -2.27 1.12
H 3.36 -1.03 1.81
N 2.92 0.98 1.68
H -6.34 -2.16 0.76
C 0.95 0.13 -2.82
S -0.62 0.77 -2.20
C 1.16 0.63 -0.09
H 4.75 0.01 1.49
H 1.61 1.45 -0.64
H 1.72 0.91 -2.82
H 3.28 1.82 1.24

CP(C)c1ccc(CN)cc1, C9H14NP:

Rotational constants (GHz): 2.454, 0.448, 0.425

25
CP(C)c1ccc(CN)cc1
N 1.40 1.19 -3.62
H 2.04 0.24 -1.25
H 1.34 -1.00 0.75
P -1.28 -1.11 2.24
H 0.36 -2.86 1.64
C 0.60 2.02 -2.72
H 0.83 0.46 -4.01
C 0.16 1.22 -1.52
H 1.74 1.75 -4.39
C -1.14 1.35 -1.03
H -0.15 -1.21 4.38
H 1.24 2.84 -2.38
C -0.67 -0.22 0.76
C -0.70 -2.82 1.87
H -1.84 2.01 -1.53
C 1.04 0.36 -0.86
H -0.90 -3.45 2.74
C 0.63 -0.35 0.26
H -0.28 2.46 -3.18
H -0.09 0.42 3.70
H -1.27 -3.22 1.03
H -2.56 0.74 0.47
H 1.02 -0.83 3.10
C 0.01 -0.64 3.46
C -1.55 0.64 0.10

C=C(C)[C@@H]1CC[C@@H]1S(C)(=O)=O, C8H14O2S:

Rotational constants (GHz): 1.418, 0.885, 0.715

25
C=C(C)[C@@H]1CC[C@@H]1S(C)(=O)=O
O 0.32 -1.12 -1.84
C -0.33 1.75 -0.84
C -1.80 -0.61 2.01
H 1.74 1.29 -1.62
H 2.75 -2.43 -1.34
H -0.71 1.23 -1.71
S 0.94 -1.23 -0.55
H -0.45 1.61 1.31
C 1.19 1.52 -0.71
C 2.68 -1.48 -0.82
C -1.73 0.05 0.67
C 0.90 0.35 0.26
C -0.54 0.94 0.45
H 1.52 0.24 1.15
C -2.67 -0.10 -0.26
H 3.18 -1.53 0.14
H -0.69 2.78 -0.83
H -1.82 0.13 2.81
H -2.61 0.38 -1.23
H -3.53 -0.72 -0.07
H -0.93 -1.25 2.16
H 3.07 -0.68 -1.44
H -2.69 -1.23 2.09
O 0.50 -2.23 0.38
H 1.69 2.33 -0.18

CC(C)(CCl)[C@@H]1SC[C@@H]1[P@@](CS)CS(C)(=O)=O, C10H20ClO2PS3:

Rotational constants (GHz): 0.359, 0.246, 0.170

37
CC(C)(CCl)[C@@H]1SC[C@@H]1[P@@](CS)CS(C)(=O)=O
C -0.92 -1.60 -0.34
H 2.20 1.22 -0.53
H -1.39 -2.23 0.42
H -3.05 -2.11 -2.33
H -1.25 1.76 1.09
H 2.21 -2.27 1.71
C 1.22 -2.47 1.31
H -0.00 2.29 -2.36
C -0.27 1.70 -1.49
H 0.06 0.68 -1.66
P 0.78 -1.07 0.19
C 1.85 2.25 -0.40
H 1.28 -3.34 0.66
H -2.39 -3.57 -3.12
S 0.05 -2.80 2.66
H -2.81 -3.63 -1.39
C 0.33 2.32 -0.23
O -0.37 -1.61 -2.88
S -0.78 -2.51 -1.85
O -0.01 -3.69 -1.58
H 2.35 2.69 0.46
C -0.08 3.79 -0.14
H 1.37 0.02 3.37
C 1.35 0.59 2.44
H 0.28 -4.12 2.75
H 0.40 4.27 0.71
H -0.58 -0.23 2.02
C -2.44 -3.00 -2.20
H 2.34 0.64 2.00
H 2.15 2.82 -1.29
Cl -2.07 1.65 -1.48
C -0.17 1.63 1.05
H 0.22 4.32 -1.04
C 0.25 0.18 1.45
H -1.16 3.89 -0.03
H -1.53 -0.72 -0.54
S 0.62 2.26 2.60